# Computed heats of reaction (gas phase, 298.15 K, ±3 kJ/mol)

reaction                                                                                              heat of reaction (kJ/mol)
CC(=O)C(N)C(=O)NCBr + chlorine (ClCl) ⇌ NC(C(=O)CCl)C(=O)NCBr + hydrogen chloride (Cl)                -102.1
CC(=O)C(N)C(=O)NCBr + methane (C) ⇌ CC(=O)CN + CC(=O)NCBr                                             31.6
CC(=O)C(N)C(=O)NCBr + methylamine (CN) ⇌ CN=C(C)C(N)C(=O)NCBr + water (O)                             -6.0
CC(=O)C(N)C(=O)NCBr + hydrogen cyanide (C#N) ⇌ CC(O)(C#N)C(N)C(=O)NCBr                                -51.8
CC(=O)C(N)C(=O)NCC#N + hydrogen cyanide (C#N) ⇌ CC(O)(C#N)C(N)C(=O)NCC#N                              -51.8
CC(=O)C(N)C(=O)NCC#N + chlorine (ClCl) ⇌ CC(=O)C(N)(Cl)C(=O)NCC#N + hydrogen chloride (Cl)            -115.9
CC(=O)C(N)C(=O)NCC#N + methanol (CO) ⇌ COC(C)(O)C(N)C(=O)NCC#N                                        -39.4
CC(=O)C(N)C(=O)NCC#N + hydrogen ([H][H]) ⇌ CC(O)C(N)C(=O)NCC#N                                        -60.8
CC(=O)C(N)C(=O)NCC(C)(C)C + water (O) ⇌ CC(=O)C(N)C(=O)O + CC(C)(C)CN                                 43.0
CC(=O)C(N)C(=O)NCC(C)(C)C + chlorine (ClCl) ⇌ CC(=O)C(N)C(=O)NC(Cl)C(C)(C)C + hydrogen chloride (Cl)  -128.2
CC(=O)C(N)C(=O)NCC(C)(C)C + methane (C) ⇌ ethane (CC) + CC(C)(C)CNC(=O)C(N)C=O                        42.0
CC(=O)C(N)C(=O)NCC(C)(C)C + hydrogen cyanide (C#N) ⇌ CC(C)(C)CNC(=O)C(N)C(C)(O)C#N                    -43.2